## Computed conformers (gas phase, atoms numbered as in the SMILES, hydrogens last, from a machine-learned potential, ±0.4 kJ/mol)

### O=C(C[C@H]1CC[C@@]2(C(F)(F)F)NC[C@@H]2C1)c1cn[nH]c1

{"conformer": "1", "shape": "O1-C2-C3-C4 -7°; C2-C3-C4-C5 162°; C6-C7-C8-F9 -169°; O1-C2-C16-C17 -180°; C3 on C4 axial; C8 on C7 axial; N12 on C7 equatorial; C13 on C14 equatorial", "delta_e_kj_per_mol": 0.00}
{"conformer": "2", "shape": "O1-C2-C3-C4 103°; C2-C3-C4-C5 179°; C6-C7-C8-F9 -169°; O1-C2-C16-C17 177°; C3 on C4 axial; C8 on C7 axial; N12 on C7 equatorial; C13 on C14 equatorial", "delta_e_kj_per_mol": 0.40}
{"conformer": "3", "shape": "O1-C2-C3-C4 -3°; C2-C3-C4-C5 -66°; C6-C7-C8-F9 -166°; O1-C2-C16-C17 -178°", "delta_e_kj_per_mol": 0.46}
{"conformer": "4", "shape": "O1-C2-C3-C4 102°; C2-C3-C4-C5 175°; C6-C7-C8-F9 -165°; O1-C2-C16-C17 177°", "delta_e_kj_per_mol": 0.77}
{"conformer": "5", "shape": "O1-C2-C3-C4 14°; C2-C3-C4-C5 68°; C6-C7-C8-F9 -165°; O1-C2-C16-C17 -180°", "delta_e_kj_per_mol": 1.59}

### CN(C)[C@H]1O[C@H]2CCCC[C@H]2[C@@H]1CCCCl

{"conformer": "1", "shape": "C1-N2-C4-O5 -57°; C11-C12-C13-C14 -176°; C12-C13-C14-C15 -53°; C13-C14-C15-Cl16 -56°; O5 on C6 axial; C12 on C11 equatorial", "delta_e_kj_per_mol": 0.00}
{"conformer": "2", "shape": "C1-N2-C4-O5 -56°; C11-C12-C13-C14 73°; C12-C13-C14-C15 -179°; C13-C14-C15-Cl16 66°; O5 on C6 axial; C12 on C11 equatorial", "delta_e_kj_per_mol": 4.05}
{"conformer": "3", "shape": "C1-N2-C4-O5 -58°; C11-C12-C13-C14 -180°; C12-C13-C14-C15 -178°; C13-C14-C15-Cl16 179°; O5 on C6 axial; C12 on C11 equatorial", "delta_e_kj_per_mol": 5.86}
{"conformer": "4", "shape": "C1-N2-C4-O5 -56°; C11-C12-C13-C14 69°; C12-C13-C14-C15 64°; C13-C14-C15-Cl16 177°; O5 on C6 axial; C12 on C11 equatorial", "delta_e_kj_per_mol": 7.26}
{"conformer": "5", "shape": "C1-N2-C4-O5 52°; C11-C12-C13-C14 67°; C12-C13-C14-C15 52°; C13-C14-C15-Cl16 57°; O5 on C6 axial; C12 on C11 equatorial", "delta_e_kj_per_mol": 9.07}

### CN(C)[C@H]1O[C@@H]2CCCC[C@H]2[C@H]1CCCCl

{"conformer": "1", "shape": "C1-N2-C4-O5 -41°; C11-C12-C13-C14 -86°; C12-C13-C14-C15 180°; C13-C14-C15-Cl16 -180°; O5 on C6 equatorial; C12 on C11 equatorial", "delta_e_kj_per_mol": 0.00}
{"conformer": "2", "shape": "C1-N2-C4-O5 49°; C11-C12-C13-C14 60°; C12-C13-C14-C15 163°; C13-C14-C15-Cl16 63°; O5 on C6 equatorial; C12 on C11 equatorial", "delta_e_kj_per_mol": 3.52}
{"conformer": "3", "shape": "C1-N2-C4-O5 45°; C11-C12-C13-C14 -165°; C12-C13-C14-C15 62°; C13-C14-C15-Cl16 177°; O5 on C6 equatorial; C12 on C11 equatorial", "delta_e_kj_per_mol": 8.59}
{"conformer": "4", "shape": "C1-N2-C4-O5 84°; C11-C12-C13-C14 -146°; C12-C13-C14-C15 -64°; C13-C14-C15-Cl16 179°; O5 on C6 equatorial; C12 on C11 equatorial", "delta_e_kj_per_mol": 11.08}
{"conformer": "5", "shape": "C1-N2-C4-O5 -51°; C11-C12-C13-C14 -84°; C12-C13-C14-C15 177°; C13-C14-C15-Cl16 -68°; O5 on C6 equatorial; C12 on C11 equatorial", "delta_e_kj_per_mol": 13.98}

### CN(C)[C@H]1O[C@@H]2CCCC[C@H]2[C@@H]1CCCCl

{"conformer": "1", "shape": "C1-N2-C4-O5 -54°; C11-C12-C13-C14 -175°; C12-C13-C14-C15 -58°; C13-C14-C15-Cl16 -174°; O5 on C6 equatorial; C12 on C11 equatorial", "delta_e_kj_per_mol": 0.00}
{"conformer": "2", "shape": "C1-N2-C4-O5 -53°; C11-C12-C13-C14 74°; C12-C13-C14-C15 175°; C13-C14-C15-Cl16 -179°; O5 on C6 equatorial; C12 on C11 equatorial", "delta_e_kj_per_mol": 3.81}
{"conformer": "3", "shape": "C1-N2-C4-O5 -56°; C11-C12-C13-C14 67°; C12-C13-C14-C15 51°; C13-C14-C15-Cl16 56°; O5 on C6 equatorial; C12 on C11 equatorial", "delta_e_kj_per_mol": 3.94}
{"conformer": "4", "shape": "C1-N2-C4-O5 57°; C11-C12-C13-C14 63°; C12-C13-C14-C15 55°; C13-C14-C15-Cl16 58°; O5 on C6 equatorial; C12 on C11 equatorial", "delta_e_kj_per_mol": 4.59}
{"conformer": "5", "shape": "C1-N2-C4-O5 71°; C11-C12-C13-C14 -51°; C12-C13-C14-C15 -180°; C13-C14-C15-Cl16 -67°; O5 on C6 equatorial; C12 on C11 equatorial", "delta_e_kj_per_mol": 5.68}